## Bond dissociation enthalpy by substituent (computed, gas phase, 298.15 K, machine-learned potential, ±3 kJ/mol)

substituent	molecule	product	bond dissociation enthalpy (kJ/mol)
vinyl	C=CCC(=O)C(=O)CC#N	C=CCC(=O)[C]=O + [CH2]C#N	306.5
4-methoxyphenyl	COc1ccc(CC(=O)C(=O)CC#N)cc1	COc1ccc(CC(=O)[C]=O)cc1 + [CH2]C#N	307.8
H	CC(=O)C(=O)CC#N	CC(=O)[C]=O + [CH2]C#N	308.3
difluoromethyl	N#CCC(=O)C(=O)CC(F)F	[CH2]C#N + O=[C]C(=O)CC(F)F	308.3
chloromethyl	N#CCC(=O)C(=O)CCCl	[CH2]C#N + O=[C]C(=O)CCCl	308.4
trifluoromethyl	N#CCC(=O)C(=O)CC(F)(F)F	[CH2]C#N + O=[C]C(=O)CC(F)(F)F	310.7
benzyl	N#CCC(=O)C(=O)CCc1ccccc1	[CH2]C#N + O=[C]C(=O)CCc1ccccc1	312.0

substituent	molecule	product	bond dissociation enthalpy (kJ/mol)
H	CC(=O)OC(C)c1ccccc1	[CH3] + CC(O[C]=O)c1ccccc1	392.2
mercapto	CC(=O)OC(CS)c1ccccc1	[CH3] + O=[C]OC(CS)c1ccccc1	393.3
methoxy	COCC(OC(C)=O)c1ccccc1	COCC(O[C]=O)c1ccccc1 + [CH3]	394.3
dimethylamino	CC(=O)OC(CN(C)C)c1ccccc1	[CH3] + CN(C)CC(O[C]=O)c1ccccc1	394.6
bromo	CC(=O)OC(CBr)c1ccccc1	[CH3] + O=[C]OC(CBr)c1ccccc1	397.2
methylthio	CSCC(OC(C)=O)c1ccccc1	CSCC(O[C]=O)c1ccccc1 + [CH3]	397.4
methylsulfonyl	CC(=O)OC(CS(C)(=O)=O)c1ccccc1	[CH3] + CS(=O)(=O)CC(O[C]=O)c1ccccc1	397.5

substituent	molecule	product	bond dissociation enthalpy (kJ/mol)
2-furyl	CC(N)(O)c1ccco1	C[C](N)c1ccco1 + [OH]	336.4
methoxycarbonyl	COC(=O)C(C)(N)O	COC(=O)[C](C)N + [OH]	338.3
4-cyanophenyl	CC(N)(O)c1ccc(C#N)cc1	C[C](N)c1ccc(C#N)cc1 + [OH]	340.2
2-thienyl	CC(N)(O)c1cccs1	C[C](N)c1cccs1 + [OH]	340.2
4-pyridyl	CC(N)(O)c1ccncc1	C[C](N)c1ccncc1 + [OH]	344.2
4-methylphenyl	Cc1ccc(C(C)(N)O)cc1	C[C](N)c1ccc(C)cc1 + [OH]	352.6
4-fluorophenyl	CC(N)(O)c1ccc(F)cc1	C[C](N)c1ccc(F)cc1 + [OH]	353.9
4-methoxyphenyl	COc1ccc(C(C)(N)O)cc1	COc1ccc([C](C)N)cc1 + [OH]	355.4
4-aminophenyl	CC(N)(O)c1ccc(N)cc1	C[C](N)c1ccc(N)cc1 + [OH]	355.9
trimethylsilyl	CC(N)(O)[Si](C)(C)C	C[C](N)[Si](C)(C)C + [OH]	364.9
dimethylphosphino	CP(C)C(C)(N)O	C[C](N)P(C)C + [OH]	375.2
mercapto	CC(N)(O)S	C[C](N)S + [OH]	379.4
isopropyl	CC(C)C(C)(N)O	C[C](N)C(C)C + [OH]	395.3
cyclobutyl	CC(N)(O)C1CCC1	C[C](N)C1CCC1 + [OH]	395.9
allyl	C=CCC(C)(N)O	C=CC[C](C)N + [OH]	396.8
cyanomethyl	CC(N)(O)CC#N	C[C](N)CC#N + [OH]	398.7
chloro	CC(N)(O)Cl	C[C](N)Cl + [OH]	404.3
hydroxymethyl	CC(N)(O)CO	C[C](N)CO + [OH]	404.9
dimethylamino	CN(C)C(C)(N)O	C[C](N)N(C)C + [OH]	406.5
trifluoromethoxy	CC(N)(O)OC(F)(F)F	C[C](N)OC(F)(F)F + [OH]	413.9